**Reaction enthalpies from bond strengths, calculated (gas phase, 298.15 K, bond dissociation enthalpies in kcal/mol, ±0.4 kcal/mol)**

N#CC(=O)C1CO1 + [H][H] → C#N + O=CC1CO1; broken C-C in N#CC(=O)C1CO1 106.0, H-H in [H][H] 104.1; formed C-H in C#N 126.3, C-H in O=CC1CO1 91.2; ΔH 210.1 - 217.5 = -7.4 kcal/mol